# Electron affinities of radicals, computed (isolated molecules, 298.15 K, ±0.5 kcal/mol)

radical: anion; electron affinity (kcal/mol)
CP(C)CPC[O]: CP(C)CPC[O-]; 49.7
C=CCCN(C)c1cnnc(SC)c1[NH]: C=CCCN(C)c1cnnc(SC)c1[NH-]; 52.7
N#CCC(Cl)CC[S]: N#CCC(Cl)CC[S-]; 61.6
CC(C)CCCC[O]: CC(C)CCCC[O-]; 43.7
CC#CC(=O)C(=O)[CH]C: CC#CC(=O)C(=O)[CH-]C; 49.3
N[CH]C(=O)NCC1CO1: N[CH-]C(=O)NCC1CO1; 23.0
NCC(=O)[N]CC1CO1: NCC(=O)[N-]CC1CO1; 70.7
CC(C)(C)c1cnccc1[NH]: CC(C)(C)c1cnccc1[NH-]; 53.7
FC(F)(F)c1ccc([S])cc1: FC(F)(F)c1ccc([S-])cc1; 65.6